Geometry, calculated (isolated molecules, Å, at the energy minimum):

24
C6H10ClN3O3S
N 0.4880 1.7510 0.9270
H 0.5413 -3.4887 -0.5996
O -0.2579 -1.0591 1.8039
C 1.3665 0.8449 0.2145
N -0.9082 2.6987 -0.8968
C -0.6384 -0.7243 0.4942
H 0.1275 -0.2791 2.2183
N 1.2883 -1.5212 -0.6324
O -1.9601 3.2520 -1.1520
H -1.8774 -1.8523 -0.8895
C -0.8301 2.0074 0.4902
H 1.9478 1.3329 -0.5608
H 0.9693 2.5946 1.2018
H -1.4055 -2.7235 0.5768
H 1.7619 -1.7881 0.2234
H -1.2907 2.7459 1.1396
H 0.0500 -2.5268 -1.9895
Cl 2.6090 0.2927 1.4017
S -1.9263 0.5616 0.4422
C 0.5601 -0.2989 -0.3701
H 0.1598 0.0659 -1.3209
C 0.2224 -2.4992 -0.9147
C -1.0679 -2.0246 -0.1837
O 0.0706 2.6384 -1.6234

Structure: O=[N+]([O-])[C@@H]1N[C@@H](Cl)[C@H]2NCC[C@]2(O)S1

40
C16H22OS
C -1.0020 1.2384 2.7576
C -1.3746 -0.9504 -2.0079
H 2.7258 2.6113 0.5519
H -4.5643 -2.0260 -2.3159
H -1.6492 -1.3030 -5.3632
S -0.4403 2.8781 2.2489
C 3.4015 0.5863 0.8803
H 1.6916 -1.3306 -0.1336
H 2.2590 1.9444 2.0996
H -1.9538 1.0174 2.2739
O -0.4017 -0.5624 -1.1396
H -0.3664 -0.8080 2.8341
C -3.5708 -1.7214 -2.6138
C -2.6557 -1.3434 -1.6305
H -3.9377 -2.0025 -4.7092
H -1.5983 0.1861 0.3513
H 4.3530 0.8848 1.3224
C -3.2220 -1.7100 -3.9551
H 0.4520 3.3768 0.1366
C -1.9352 -1.3161 -4.3209
H 3.5838 0.4113 -0.1844
C 0.0176 2.4653 0.5483
C 0.0355 0.1525 2.4934
C 2.3751 1.6997 1.0420
H 1.1770 1.1395 -0.6263
C 1.0210 1.3181 0.4422
H -2.9498 -1.3646 -0.5926
C -0.7437 -0.4841 0.2345
C 0.4721 -0.0034 1.0264
H 2.8106 -0.5585 2.5994
C -1.0156 -0.9391 -3.3575
H -0.0142 -0.6307 -3.6223
H 1.1727 -2.0045 1.4031
H 0.9107 0.3610 3.1083
H -0.8870 2.2519 -0.0225
C 2.8956 -0.6997 1.5190
C 1.5499 -1.0960 0.9241
H 3.6102 -1.5101 1.3681
H -1.0367 -1.4742 0.6030
H -1.1958 1.3158 3.8267

Structure: c1ccc(OC[C@@]23CCCC[C@@H]2CSCC3)cc1

40
C16H22OS
S -3.7014 1.0038 -0.6934
C -1.0751 1.8373 -1.1333
C 0.8341 -2.1138 1.0245
C 0.8901 -2.8808 -0.1362
H 2.2133 1.2910 -0.5179
H 2.4795 2.8759 0.1665
C 0.5924 2.0055 0.7187
H 1.4219 -4.7759 -0.9743
H -1.9735 0.1195 -2.1225
C 1.7183 2.2370 -0.2833
H -2.5982 1.6735 -2.6437
H 2.0879 -4.3535 3.2310
H 1.2164 -2.0353 3.1248
C -2.2559 1.1138 -1.7726
C 1.1886 2.8736 -1.5635
H -1.9853 2.1523 1.4166
H 2.1920 -5.7352 1.1716
H -1.4387 2.8245 -0.8237
C 1.2691 -2.6508 2.2382
H 0.7408 -0.2498 -0.8600
C -0.5622 1.1619 0.1585
C -0.0778 -0.2562 -0.1374
H -0.3763 2.5821 -3.0220
H 0.1786 2.9753 1.0141
C 1.8146 -4.7242 1.1309
H 0.9749 1.5318 1.6235
H -0.8814 -0.8690 -0.5523
H 0.5602 -2.4851 -1.0839
C 0.0408 2.0626 -2.1562
C -1.6833 1.1235 1.2066
H 0.4142 1.1032 -2.5260
C 1.7549 -3.9463 2.2868
H -1.2835 0.6996 2.1299
H -3.6755 0.3771 1.5608
H 0.8252 3.8799 -1.3348
O 0.3722 -0.8348 1.0787
H 1.9894 2.9848 -2.2958
C -2.9103 0.3296 0.7869
H -2.6728 -0.7234 0.6342
C 1.3819 -4.1850 -0.0701

Structure: c1ccc(OC[C@@]23CCCC[C@H]2CSCC3)cc1

24
C9H10F3NO
C -1.8351 0.3971 -0.6813
F 1.0087 1.4719 3.1993
C -2.5924 1.1696 0.1803
C -0.3263 1.3681 3.1802
H -2.2218 0.1362 -1.6580
N 0.1530 -0.8686 -1.1782
H 1.6575 -2.8540 -2.1151
F -0.6478 0.4048 4.0584
H 3.2031 -1.9774 -2.0233
C -0.5625 -0.0606 -0.3076
H 2.1009 -0.0610 -0.9854
H 0.9072 -0.0305 1.2730
H 1.7875 -1.5407 -0.0676
H -3.5682 1.5133 -0.1319
H -0.0909 -0.7280 -2.1465
C 2.1229 -1.8659 -2.1376
C 1.5812 -1.0266 -1.0074
F -0.8191 2.5118 3.6663
C -0.8510 1.0620 1.8091
H -2.6953 2.1168 2.1162
H 2.0655 -1.7445 -4.0878
C -0.0730 0.2873 0.9528
C -2.1103 1.5105 1.4422
O 1.8060 -1.1915 -3.3501

Structure: OCCNc1cccc(C(F)(F)F)c1